Conformers of C#Cc1cccc(/C=C\CBr)c1, computed (isolated molecules, atoms numbered as in the SMILES, hydrogens last, ±0.4 kJ/mol)

conformer: shape, energy above the lowest (kJ/mol)
- 1: C6-C7-C8-C9 -40°; C8-C9-C10-Br11 105°, 0.0
- 2: C6-C7-C8-C9 142°; C8-C9-C10-Br11 105°, 0.4
- 3: C6-C7-C8-C9 -136°; C8-C9-C10-Br11 124°, 4.5